Tautomeric equilibria, computed (isolated molecules, 298.15 K, ±0.018 eV):

tautomer A          tautomer B          ΔH (A to B) (eV)  ΔG (A to B) (eV)
CS(=O)(=O)CC(O)N=O  CS(=O)(=O)CC(O)=NO  -0.937            -0.937
CS(=O)(=O)CC(O)N=O  CS(=O)(=O)CC(=O)NO  -1.115            -1.094
CS(=O)(=O)CC(O)N=O  CS(=O)(=O)C=C(O)NO  -0.516            -0.490